# Calculated heats of reaction (gas phase, 298.15 K, from a machine-learned potential, ±4 kJ/mol)

reaction: ΔH (kJ/mol)
- COS(=O)(=O)c1cccc(C)c1 + ClCl = COS(=O)(=O)c1cccc(CCl)c1 + Cl: -111.4
- COS(=O)(=O)c1cccc(C)c1 + O[N+](=O)[O-] = COS(=O)(=O)c1cc(C)cc([N+](=O)[O-])c1 + O: -114.8
- COS(=O)(=O)c1cccc(C2CC2)c1 + [H][H] = CCCc1cccc(S(=O)(=O)OC)c1: -152.9
- COS(=O)(=O)c1cccc(C2CC2)c1 + ClCl = COS(=O)(=O)c1cccc(C2(Cl)CC2)c1 + Cl: -119.8
- COS(=O)(=O)c1cccc(C=O)c1 + CN = CN=Cc1cccc(S(=O)(=O)OC)c1 + O: -22.4
- COS(=O)(=O)c1cccc(C=O)c1 + NO = COS(=O)(=O)c1cccc(C=NO)c1 + O: -50.3
- COS(=O)(=O)c1cccc(CC(=O)O)c1 + CO = COC(=O)Cc1cccc(S(=O)(=O)OC)c1 + O: -17.6
- COS(=O)(=O)c1cccc(CC(=O)O)c1 + ClCl = COS(=O)(=O)c1cc(CC(=O)O)ccc1Cl + Cl: -102.8
- COS(=O)(=O)c1cccc(CC(C)=O)c1 + O = COS(=O)(=O)c1cccc(CC(C)(O)O)c1: -29.5
- COS(=O)(=O)c1cccc(CC(C)=O)c1 + [H][H] = COS(=O)(=O)c1cccc(CC(C)O)c1: -63.7
- COS(=O)(=O)c1cccc(F)c1 + O[N+](=O)[O-] = COS(=O)(=O)c1cccc(F)c1[N+](=O)[O-] + O: -73.0
- COS(=O)(=O)c1cccc(F)c1 + O[N+](=O)[O-] = COS(=O)(=O)c1cc(F)cc([N+](=O)[O-])c1 + O: -111.7